Isomers (calculated, gas phase, 298.15 K)

C11H12O (±0.01 eV)

isomer: relative enthalpy (eV)
C=C/C=C(/C#CC)C(=O)C1CC1: 0.130
C=C/C=C(\C#CC)C(=O)C1CC1: 0.000

C15H25N3O3S (±0.014 eV)

C[C@@H](OC(=O)N1C[C@@H]2NCS[C@@H]21)O[C@]12CCC[C@@H]1CCN2C: 0.409
C[C@@H](OC(=O)N1C[C@@H]2NCS[C@@H]21)O[C@@]12CCC[C@@H]1CCN2C: 0.000
C[C@@H](OC(=O)N1C[C@@H]2NCS[C@H]21)O[C@]12CCC[C@H]1CCN2C: 1.366

C11H12OS (±0.02 eV)

O=C(CS)c1cccc(C2CC2)c1: 0.980
C(=C\[C@@H]1C[C@@H]1c1cccs1)/[C@@H]1CO1: 2.920
O=C(c1ccccc1)[C@@H]1CCCS1: 0.000
CSc1cccc(/C=C/CC=O)c1: 0.939
C=C(/C=C/S)c1ccc(OC)cc1: 1.520
C=C[C@@H](O/C=C\S)c1ccccc1: 1.713

C11H15N3 (±0.03 eV)

CC[C@@](N)(C#N)Cc1ccc(N)cc1: 0.000
CN(C)/C=C/C=N/c1ccc(N)cc1: 1.160
N#CCC[C@@H](CN)c1ccc(N)cc1: 0.119
C=C[C@@H](N/C=C\N)c1ccc(N)cc1: 1.317
CN(C)/N=C/C=C/c1ccc(N)cc1: 1.744
CC(C)[C@@](N)(C#N)Cc1ccncc1: 0.309